Computed reaction thermochemistry (isolated molecules, 298.15 K, ±0.5 kcal/mol)

| reaction | type | reaction enthalpy (kcal/mol) |
| --- | --- | --- |
| N=C=NCCC(=O)O + CO = COC(=O)CCN=C=N + O | esterification with methanol | -5.0 |
| N=C=NCCC(=O)O + C = CCC(=O)O + CN=C=N | exchange of groups with methane | 4.8 |
| N=C=NCCC(=O)O + C = CC(=O)O + CCN=C=N | exchange of groups with methane | 3.0 |
| N=C=NCCC(=O)O = CCN=C=N + O=C=O | loss of carbon dioxide | -6.1 |
| N=C=NCCC(=O)O + CN = CNC(=O)CCN=C=N + O | condensation of the acid with methylamine | -6.6 |
| N=C=NCCC(=O)O + ClCl = N=C=NCC(Cl)C(=O)O + Cl | chlorination of a saturated carbon | -23.8 |
| N=C=NCCC(=O)O + ClCl = N=C=NC(Cl)CC(=O)O + Cl | chlorination of a saturated carbon | -28.8 |
| N=C=NCCCl + O = N=C=NCCO + Cl | exchange of chlorine for hydroxyl | 6.0 |
| N=C=NCCCl = C=CN=C=N + Cl | loss of hydrogen chloride | 12.1 |
| N=C=NCCCl + C = CCN=C=N + CCl | exchange of groups with methane | 4.3 |
| N=C=NCCCl + ClCl = N=C=NCC(Cl)Cl + Cl | chlorination of a saturated carbon | -26.6 |
| N=C=NCCCl + C = CCCl + CN=C=N | exchange of groups with methane | 4.2 |
| N=C=NCCCl + ClCl = N=C=NC(Cl)CCl + Cl | chlorination of a saturated carbon | -28.5 |